Enthalpies of isomers (computed, gas phase, 298.15 K):

**C13H14N2O (±1.1 kJ/mol)**

isomer: ΔH relative to the lowest isomer listed (kJ/mol)
N#Cc1ccc(/C(CC2CCC2)=N\O)cc1: 6.5
N#Cc1ccc(/C(CC2CCC2)=N/O)cc1: 0.0

**C11H11ClO2S (±1 kJ/mol)**

CS(=O)(=O)/C=C\C=C/c1ccc(Cl)cc1: 20.8
CS(=O)(=O)/C=C/C=C\c1ccc(Cl)cc1: 10.1
CS(=O)(=O)/C=C\C=C\c1ccc(Cl)cc1: 7.2
CS(=O)(=O)/C=C/C=C/c1ccc(Cl)cc1: 0.0

**C10H11NO2S (±1 kJ/mol)**

N#Cc1ccc([C@H](O)[C@@H](O)CS)cc1: 2.4
N#Cc1ccc([C@H](O)[C@H](O)CS)cc1: 0.0

**C6H7NO3 (±1.9 kJ/mol)**

CCc1ccc([N+](=O)[O-])o1: 301.5
CC(=O)Oc1cc(C)on1: 88.7
CC(=O)Nc1ccc(O)o1: 11.0
N#C[C@H]1C[C@H](CO)OC1=O: 0.0

**C10H17N3O3 (±1.1 kJ/mol)**

C=C(OCC[N+](=O)[O-])N1CC[C@H]2[C@@H](CN)[C@H]21: 7.2
C=C(OCC[N+](=O)[O-])N1CC[C@H]2[C@H](CN)[C@H]21: 0.0

**C5H8FN3 (±1.7 kJ/mol)**

N#C[C@H]1C[C@@H](F)N1CN: 100.4
CNc1nc(C)c(F)[nH]1: 10.8
CCc1nc(F)nn1C: 0.0

**C11H9F4NO (±1.1 kJ/mol)**

O=C1N[C@H](c2ccc(C(F)(F)F)cc2)[C@@H]1CF: 2.9
O=C1N[C@H](c2ccc(C(F)(F)F)cc2)[C@H]1CF: 0.0

**C3H9NOSi (±0.7 kJ/mol)**

OCC/N=C\[SiH3]: 8.1
OCC/N=C/[SiH3]: 0.0